# Enthalpies of homolysis, computed (isolated molecules, 298.15 K, some bonds left out, ±0.5 kcal/mol)

## c1ccc(OC[SiH2]C2CO2)cc1

| bond | radicals formed | enthalpy of homolysis (kcal/mol) |
| --- | --- | --- |
| C-H | [c]1ccc(OC[SiH2]C2CO2)cc1 + [H] | 113.7 |
| C-H | [c]1ccccc1OC[SiH2]C1CO1 + [H] | 113.2 |
| C-H | [c]1cccc(OC[SiH2]C2CO2)c1 + [H] | 112.6 |
| C-H | [CH]1OC1[SiH2]COc1ccccc1 + [H] | 103.7 |
| C-H | c1ccc(OC[SiH2][C]2CO2)cc1 + [H] | 97.0 |
| C-O | [c]1ccccc1 + [O]C[SiH2]C1CO1 | 94.3 |
| Si-H | c1ccc(OC[SiH]C2CO2)cc1 + [H] | 93.0 |
| C-H | [CH](Oc1ccccc1)[SiH2]C1CO1 + [H] | 91.9 |
| C-Si | [SiH2]COc1ccccc1 + [CH]1CO1 | 91.0 |
| C-Si | [CH2]Oc1ccccc1 + [SiH2]C1CO1 | 82.5 |
| C-O | [O]c1ccccc1 + [CH2][SiH2]C1CO1 | 60.7 |

## NCc1cccnc1[N+](=O)[O-]

| bond | radicals formed | enthalpy of homolysis (kcal/mol) |
| --- | --- | --- |
| C-H | NCc1c[c]cnc1[N+](=O)[O-] + [H] | 114.1 |
| C-H | NCc1[c]ccnc1[N+](=O)[O-] + [H] | 112.9 |
| C-H | NCc1cc[c]nc1[N+](=O)[O-] + [H] | 109.2 |
| N-H | [NH]Cc1cccnc1[N+](=O)[O-] + [H] | 99.9 |
| C-C | [CH2]N + O=[N+]([O-])c1[c]cccn1 | 97.5 |
| C-H | N[CH]c1cccnc1[N+](=O)[O-] + [H] | 79.2 |
| C-N | [NH2] + [CH2]c1cccnc1[N+](=O)[O-] | 75.3 |
| C-N | NCc1[c]nccc1 + O=[N+][O-] | 65.2 |

## CSCC(C)(C#Cc1csc(N)c1C(=O)O)CB(O)OCCO

| bond | radicals formed | enthalpy of homolysis (kcal/mol) |
| --- | --- | --- |
| B-O | CSCC(C)(C#Cc1csc(N)c1C(=O)O)C[B]OCCO + [OH] | 150.2 |
| C-C | [C]#CC(C)(CSC)CB(O)OCCO + Nc1sc[c]c1C(=O)O | 143.6 |
| B-O | CSCC(C)(C#Cc1csc(N)c1C(=O)O)C[B]O + [O]CCO | 137.1 |
| C-H | CSCC(C)(C#Cc1[c]sc(N)c1C(=O)O)CB(O)OCCO + [H] | 118.0 |
| C-C | CSCC(C)(C#Cc1[c]c(N)sc1)CB(O)OCCO + O=[C]O | 116.4 |
| C-C | CSC[C](C)CB(O)OCCO + [C]#Cc1csc(N)c1C(=O)O | 115.4 |
| O-H | CSCC(C)(C#Cc1csc(N)c1C(=O)O)CB([O])OCCO + [H] | 115.0 |
| C-N | CSCC(C)(C#Cc1cs[c]c1C(=O)O)CB(O)OCCO + [NH2] | 113.9 |
| O-H | CSCC(C)(C#Cc1csc(N)c1C([O])=O)CB(O)OCCO + [H] | 110.0 |
| C-O | CSCC(C)(C#Cc1csc(N)c1[C]=O)CB(O)OCCO + [OH] | 109.0 |
| C-B | [CH2]C(C)(C#Cc1csc(N)c1C(=O)O)CSC + O[B]OCCO | 108.4 |
| O-H | CSCC(C)(C#Cc1csc(N)c1C(=O)O)CB(O)OCC[O] + [H] | 104.5 |
| C-H | [CH2]C(C#Cc1csc(N)c1C(=O)O)(CSC)CB(O)OCCO + [H] | 103.2 |
| C-H | CSCC(C)(C#Cc1csc(N)c1C(=O)O)CB(O)O[CH]CO + [H] | 97.6 |
| C-H | CSCC(C)(C#Cc1csc(N)c1C(=O)O)CB(O)OC[CH]O + [H] | 96.1 |
| C-H | CSCC(C)(C#Cc1csc(N)c1C(=O)O)[CH]B(O)OCCO + [H] | 95.9 |
| C-H | CS[CH]C(C)(C#Cc1csc(N)c1C(=O)O)CB(O)OCCO + [H] | 94.6 |
| N-H | CSCC(C)(C#Cc1csc([NH])c1C(=O)O)CB(O)OCCO + [H] | 93.7 |
| C-H | [CH2]SCC(C)(C#Cc1csc(N)c1C(=O)O)CB(O)OCCO + [H] | 93.6 |
| C-O | CSCC(C)(C#Cc1csc(N)c1C(=O)O)CB([O])O + [CH2]CO | 91.4 |
| C-C | [CH2]OB(O)CC(C)(C#Cc1csc(N)c1C(=O)O)CSC + [CH2]O | 84.2 |
| C-C | CSC[C](C#Cc1csc(N)c1C(=O)O)CB(O)OCCO + [CH3] | 74.3 |
| C-S | C[S] + [CH2]C(C)(C#Cc1csc(N)c1C(=O)O)CB(O)OCCO | 73.7 |
| C-S | [CH3] + CC(C#Cc1csc(N)c1C(=O)O)(C[S])CB(O)OCCO | 72.5 |
| C-C | CSC[C](C)C#Cc1csc(N)c1C(=O)O + [CH2]B(O)OCCO | 70.0 |
| C-C | [CH2]SC + C[C](C#Cc1csc(N)c1C(=O)O)CB(O)OCCO | 67.1 |

## C=CC=CC(=O)CCO

| bond | radicals formed | enthalpy of homolysis (kcal/mol) |
| --- | --- | --- |
| C-C | [CH]=C + [CH]=CC(=O)CCO | 117.0 |
| C-H | [CH]=CC=CC(=O)CCO + [H] | 112.0 |
| C-H | C=CC=[C]C(=O)CCO + [H] | 111.9 |
| O-H | C=CC=CC(=O)CC[O] + [H] | 107.6 |
| C-H | C=C[C]=CC(=O)CCO + [H] | 101.4 |
| C-C | [CH]=CC=C + O=[C]CCO | 98.8 |
| C-H | C=[C]C=CC(=O)CCO + [H] | 97.4 |
| C-H | C=CC=CC(=O)C[CH]O + [H] | 96.7 |
| C-O | [CH2]CC(=O)C=CC=C + [OH] | 96.3 |
| C-H | C=CC=CC(=O)[CH]CO + [H] | 93.2 |
| C-C | C=CC=C[C]=O + [CH2]CO | 86.1 |
| C-C | [CH2]C(=O)C=CC=C + [CH2]O | 83.1 |

## CC(N)CCCl

| bond | radicals formed | enthalpy of homolysis (kcal/mol) |
| --- | --- | --- |
| C-H | [CH2]C(N)CCCl + [H] | 101.9 |
| N-H | CC([NH])CCCl + [H] | 100.0 |
| C-H | CC(N)[CH]CCl + [H] | 98.6 |
| C-H | CC(N)C[CH]Cl + [H] | 97.8 |
| C-H | C[C](N)CCCl + [H] | 91.8 |
| C-C | [CH2]C(C)N + [CH2]Cl | 89.7 |
| C-N | C[CH]CCCl + [NH2] | 86.7 |
| C-Cl | [CH2]CC(C)N + [Cl] | 85.0 |
| C-C | [CH3] + N[CH]CCCl | 83.1 |
| C-C | C[CH]N + [CH2]CCl | 82.9 |

## O=[N+]([O-])c1n[nH]cc1C#Cc1ccccc1

| bond | radicals formed | enthalpy of homolysis (kcal/mol) |
| --- | --- | --- |
| C-C | O=[N+]([O-])c1[c]c[nH]n1 + [C]#Cc1ccccc1 | 145.9 |
| C-H | O=[N+]([O-])c1n[nH][c]c1C#Cc1ccccc1 + [H] | 120.9 |
| C-H | O=[N+]([O-])c1n[nH]cc1C#Cc1[c]cccc1 + [H] | 113.7 |
| C-H | O=[N+]([O-])c1n[nH]cc1C#Cc1cc[c]cc1 + [H] | 113.0 |
| C-H | O=[N+]([O-])c1n[nH]cc1C#Cc1c[c]ccc1 + [H] | 112.8 |
| N-H | O=[N+]([O-])C1=N[N]C=C1C#Cc1ccccc1 + [H] | 101.3 |